Calculated geometry and vibrations of CCN[C@@]12CCC[C@@H]1O[C@H](OC(F)(F)F)C2, C10H16F3NO2 (isolated molecules, Å, at the energy minimum)

Vibrational wavenumbers, cm⁻¹: 10, 49, 54, 74, 100, 128, 154, 185, 209, 249, 278, 301, 351, 361, 401, 419, 442, 468, 528, 543, 586, 605, 644, 660, 704, 763, 780, 792, 824, 847, 879, 893, 912, 932, 939, 964, 996, 1004, 1018, 1043, 1055, 1097, 1107, 1129, 1142, 1160, 1166, 1189, 1204, 1214, 1229, 1256, 1266, 1281, 1298, 1309, 1320, 1330, 1337, 1355, 1362, 1378, 1390, 1398, 1416, 1420, 1481, 1489, 1492, 1495, 1506, 1510, 1513, 1531, 2966, 3039, 3060, 3063, 3066, 3070, 3077, 3078, 3110, 3114, 3122, 3128, 3132, 3132, 3135, 3487
Zero-point energy: 698.0 kJ/mol
Entropy at 298.15 K (vibrations below 60 cm^-1 counted as 60): 512.1 J/(mol K)
Rotational constants (GHz): 1.098, 0.295, 0.273

32
CCN[C@@]12CCC[C@@H]1O[C@H](OC(F)(F)F)C2 C10H16F3NO2
C -1.885 3.523 -1.018
C -1.215 2.501 -0.121
N -0.886 1.305 -0.888
C -0.197 0.256 -0.142
C -1.200 -0.486 0.755
C -1.776 -1.565 -0.158
C -0.533 -2.087 -0.878
C 0.299 -0.828 -1.137
O 1.705 -1.006 -0.902
C 2.038 -0.474 0.329
O 1.804 -1.413 1.413
C 2.699 -2.398 1.564
F 2.388 -3.068 2.663
F 3.950 -1.938 1.699
F 2.716 -3.259 0.547
C 1.101 0.692 0.564
H -1.221 3.818 -1.832
H -2.791 3.108 -1.455
H -2.143 4.420 -0.457
H -0.332 2.950 0.355
H -1.894 2.218 0.683
H -0.309 1.577 -1.677
H -0.672 -0.953 1.587
H -1.955 0.182 1.166
H -2.310 -2.345 0.383
H -2.465 -1.111 -0.871
H -0.751 -2.636 -1.791
H 0.035 -2.742 -0.218
H 0.202 -0.488 -2.167
H 3.097 -0.233 0.321
H 1.519 1.565 0.061
H 0.982 0.916 1.621